## Conformers (calculated, isolated molecules, atoms numbered as in the SMILES, hydrogens last, ±0.1 kcal/mol)

### COC/C=N/C(C)=O

| conformer | shape | energy above the lowest (kcal/mol) |
| --- | --- | --- |
| 1 | C1-O2-C3-C4 -178°; O2-C3-C4-N5 -152°; C4-N5-C6-C7 -134° | 0.00 |
| 2 | C1-O2-C3-C4 71°; O2-C3-C4-N5 -140°; C4-N5-C6-C7 -134° | 0.27 |
| 3 | C1-O2-C3-C4 -75°; O2-C3-C4-N5 1°; C4-N5-C6-C7 135° | 0.64 |
| 4 | C1-O2-C3-C4 -83°; O2-C3-C4-N5 -155°; C4-N5-C6-C7 -133° | 1.12 |
| 5 | C1-O2-C3-C4 180°; O2-C3-C4-N5 0°; C4-N5-C6-C7 -180° | 3.06 |

### CN(c1nncc(/C=N/O)n1)[C@H]1CCCC[C@H]1O

| conformer | shape | energy above the lowest (kcal/mol) |
| --- | --- | --- |
| 1 | C1-N2-C3-N4 6°; C6-C7-C8-N9 1°; C8-N9-O10-H24 180°; C1-N2-C12-C13 -33°; C16-C17-O18-H35 161°; N2 on C12 axial; O18 on C17 equatorial; hydrogen bond O18-H···N11 2.03 Å | 0.00 |
| 2 | C1-N2-C3-N4 180°; C6-C7-C8-N9 1°; C8-N9-O10-H24 -180°; C1-N2-C12-C13 -99°; C16-C17-O18-H35 -178°; N2 on C12 axial; O18 on C17 equatorial | 1.18 |
| 3 | C1-N2-C3-N4 -179°; C6-C7-C8-N9 0°; C8-N9-O10-H24 -180°; C1-N2-C12-C13 -103°; C16-C17-O18-H35 -60°; N2 on C12 axial; O18 on C17 equatorial | 1.99 |
| 4 | C1-N2-C3-N4 -177°; C6-C7-C8-N9 -1°; C8-N9-O10-H24 180°; C1-N2-C12-C13 -30°; C16-C17-O18-H35 -171° | 2.00 |
| 5 | C1-N2-C3-N4 2°; C6-C7-C8-N9 -1°; C8-N9-O10-H24 179°; C1-N2-C12-C13 -102°; C16-C17-O18-H35 -58°; N2 on C12 axial; O18 on C17 equatorial | 2.22 |

### CN(c1nncc(/C=N/O)n1)[C@H]1CCCC[C@@H]1O

| conformer | shape | energy above the lowest (kcal/mol) |
| --- | --- | --- |
| 1 | C1-N2-C3-N4 -180°; C6-C7-C8-N9 1°; C8-N9-O10-H24 -180°; C1-N2-C12-C13 116°; C16-C17-O18-H35 172°; N2 on C12 equatorial; O18 on C17 equatorial | 0.00 |
| 2 | C1-N2-C3-N4 172°; C6-C7-C8-N9 0°; C8-N9-O10-H24 -180°; C1-N2-C12-C13 -81°; C16-C17-O18-H35 50°; N2 on C12 equatorial; O18 on C17 equatorial | 0.46 |
| 3 | C1-N2-C3-N4 -163°; C6-C7-C8-N9 -178°; C8-N9-O10-H24 -180°; C1-N2-C12-C13 -58°; C16-C17-O18-H35 -81°; N2 on C12 equatorial; O18 on C17 equatorial; hydrogen bond O18-H···N4 2.28 Å | 0.72 |
| 4 | C1-N2-C3-N4 -6°; C6-C7-C8-N9 1°; C8-N9-O10-H24 -180°; C1-N2-C12-C13 127°; C16-C17-O18-H35 63°; N2 on C12 equatorial; O18 on C17 equatorial | 0.73 |
| 5 | C1-N2-C3-N4 -177°; C6-C7-C8-N9 180°; C8-N9-O10-H24 180°; C1-N2-C12-C13 106°; C16-C17-O18-H35 180°; N2 on C12 equatorial; O18 on C17 equatorial | 2.24 |

### CN(c1nncc(/C=N\O)n1)[C@H]1CCCC[C@H]1O

| conformer | shape | energy above the lowest (kcal/mol) |
| --- | --- | --- |
| 1 | C1-N2-C3-N4 2°; C6-C7-C8-N9 -178°; C8-N9-O10-H24 0°; C1-N2-C12-C13 -28°; C16-C17-O18-H35 -161°; N2 on C12 equatorial; O18 on C17 axial; hydrogen bond O10-H···N11 1.73 Å | 0.00 |
| 2 | C1-N2-C3-N4 0°; C6-C7-C8-N9 -5°; C8-N9-O10-H24 -180°; C1-N2-C12-C13 -27°; C16-C17-O18-H35 -166°; N2 on C12 equatorial; O18 on C17 axial | 1.00 |
| 3 | C1-N2-C3-N4 6°; C6-C7-C8-N9 7°; C8-N9-O10-H24 179°; C1-N2-C12-C13 -40°; C16-C17-O18-H35 -66°; N2 on C12 equatorial; O18 on C17 axial | 1.11 |
| 4 | C1-N2-C3-N4 -3°; C6-C7-C8-N9 -7°; C8-N9-O10-H24 -180°; C1-N2-C12-C13 113°; C16-C17-O18-H35 147°; N2 on C12 equatorial; O18 on C17 axial; hydrogen bond O18-H···N11 1.84 Å | 1.31 |
| 5 | C1-N2-C3-N4 170°; C6-C7-C8-N9 3°; C8-N9-O10-H24 180°; C1-N2-C12-C13 -83°; C16-C17-O18-H35 49°; N2 on C12 equatorial; O18 on C17 axial | 3.35 |